Geometry and vibrations (computed, isolated molecules, Å, at the energy minimum):

C/N=C(/CC(=O)O)OC, C5H9NO3

Frequencies (harmonic, cm-1): 43, 61, 83, 122, 196, 202, 224, 229, 342, 395, 475, 524, 647, 648, 697, 836, 908, 949, 979, 1083, 1100, 1122, 1178, 1179, 1203, 1249, 1256, 1307, 1386, 1444, 1448, 1489, 1499, 1510, 1512, 1516, 1555, 1743, 1825, 3040, 3052, 3068, 3103, 3107, 3107, 3133, 3151, 3171
Zero-point energy: 383 kJ/mol
Entropy at 298.15 K (vibrations below 60 cm^-1 counted as 60): 416.0 J/(mol K)
Rotational constants (GHz): 2.359, 1.157, 0.787

18
C5H9NO3
H -1.20 -2.40 -2.04
C -0.12 -0.11 -0.05
C -1.36 -1.72 -1.21
H -2.21 -1.08 -1.44
H -2.15 0.89 2.30
C 1.09 0.74 0.22
H -0.40 0.74 2.54
O 2.27 -0.29 -1.67
H 1.37 -0.72 -1.65
H 0.82 1.79 0.17
C 2.33 0.58 -0.67
C -1.18 0.98 1.82
H 1.44 0.57 1.24
H -1.04 1.99 1.45
O -1.20 0.03 0.75
N -0.15 -0.94 -1.01
O 3.30 1.25 -0.43
H -1.61 -2.30 -0.32

C/N=C(\CC(=O)O)OC, C5H9NO3

Frequencies (harmonic, cm-1): 12, 31, 62, 110, 191, 204, 239, 290, 316, 379, 469, 519, 569, 634, 658, 721, 868, 900, 944, 1068, 1101, 1115, 1157, 1163, 1186, 1211, 1230, 1296, 1355, 1411, 1440, 1459, 1482, 1490, 1501, 1509, 1527, 1746, 1825, 3013, 3059, 3076, 3082, 3133, 3135, 3138, 3171, 3772
Zero-point energy: 383 kJ/mol
Entropy at 298.15 K (vibrations below 60 cm^-1 counted as 60): 419.3 J/(mol K)
Rotational constants (GHz): 2.426, 1.114, 0.910

18
C5H9NO3
C 1.10 1.49 -2.07
O -0.37 0.32 3.22
H 1.47 2.50 -2.20
C -0.62 -1.93 -0.68
H -1.66 -0.16 0.97
O 0.41 1.51 -0.82
C 0.16 0.02 2.02
H 0.26 0.00 3.88
H 1.92 0.77 -2.04
O 1.22 -0.52 1.89
N -0.05 -0.69 -1.18
C -0.12 0.33 -0.44
H 0.42 1.22 -2.87
C -0.76 0.46 0.91
H -1.71 -1.86 -0.56
H -0.19 -2.23 0.28
H -1.06 1.49 1.09
H -0.42 -2.72 -1.40

O=CCO[SiH2]Oc1ccccc1, C8H10O3Si

Frequencies (harmonic, cm-1): 27, 35, 51, 72, 125, 167, 206, 243, 271, 330, 420, 430, 500, 523, 622, 693, 703, 706, 733, 761, 770, 806, 833, 839, 896, 911, 936, 956, 959, 980, 998, 1020, 1047, 1098, 1107, 1170, 1191, 1234, 1280, 1296, 1314, 1356, 1392, 1397, 1480, 1489, 1535, 1635, 1650, 1784, 2294, 2306, 2971, 2995, 3054, 3181, 3188, 3198, 3205, 3211
Zero-point energy: 434 kJ/mol
Entropy at 298.15 K (vibrations below 60 cm^-1 counted as 60): 458.3 J/(mol K)
Rotational constants (GHz): 2.527, 0.373, 0.348

22
C8H10O3Si
C -0.72 1.32 0.19
H -0.92 -1.64 -1.02
C 0.28 -3.98 1.29
C -1.15 3.57 -0.60
H 0.05 4.21 -2.27
O -0.21 -4.01 0.18
H 0.40 -2.57 2.87
Si 0.46 -1.51 -0.55
O 0.57 -1.60 1.09
H 0.36 -4.89 1.91
C -0.17 3.40 -1.58
H 1.29 2.06 -2.44
C -1.42 2.53 0.28
C 0.25 1.17 -0.80
O 0.96 0.01 -0.94
H -0.91 0.52 0.88
H 1.44 -2.38 -1.21
H 1.91 -2.86 2.02
C 0.83 -2.71 1.87
C 0.53 2.21 -1.68
H -2.17 2.65 1.04
H -1.69 4.50 -0.52